# Electron affinities of radicals (computed, gas phase, 298.15 K, ±2 kJ/mol)

radical,anion,electron affinity (kJ/mol)
[CH2]C(=O)OCC=Cc1cccc(N(C)C)c1,[CH2-]C(=O)OCC=Cc1cccc(N(C)C)c1,191.1
[CH2]C(=O)CCC(=O)ON=CSC,[CH2-]C(=O)CCC(=O)ON=CSC,196.5
CSC=NOC(=O)C[CH]C(C)=O,CSC=NOC(=O)C[CH-]C(C)=O,200.2
CN(CS(C)(=O)=O)C(=O)[CH]S,CN(CS(C)(=O)=O)C(=O)[CH-]S,203.2
CSC=NOC(=O)[CH]CC(C)=O,CSC=NOC(=O)[CH-]CC(C)=O,205.0
[NH]c1cn(C(=O)O)nn1,[NH-]c1cn(C(=O)O)nn1,208.0
CN(C)C1=C[N]c2cc(C(F)(F)F)ccc21,CN(C)c1c[n-]c2cc(C(F)(F)F)ccc12,224.9
[CH2]S(=O)(=O)CN(C)C(=O)CS,[CH2-]S(=O)(=O)CN(C)C(=O)CS,238.9
[O]CC=CC(=O)Oc1ccccc1,O=C(C=CC[O-])Oc1ccccc1,239.3
C=CC(CC(C)=O)OC(=O)[CH]CCO,C=CC(CC(C)=O)OC(=O)[CH-]CCO,241.5
[CH2]S(=O)(=O)CC(=O)c1ccc(C)cc1,[CH2-]S(=O)(=O)CC(=O)c1ccc(C)cc1,243.1
[CH2]C(=O)CC(C=C)OC(=O)CCCO,C=CC(CC([CH2-])=O)OC(=O)CCCO,244.5
N#CC=Cc1ccc([NH])cc1,N#CC=Cc1ccc([NH-])cc1,244.7
C=CC(CC(C)=O)OC(=O)CCC[O],C=CC(CC(C)=O)OC(=O)CCC[O-],247.7
CN([CH]S(C)(=O)=O)C(=O)CS,CN([CH-]S(C)(=O)=O)C(=O)CS,247.8
C=CC([CH]C(C)=O)OC(=O)CCCO,C=CC([CH-]C(C)=O)OC(=O)CCCO,265.3
[CH2]S(=O)(=O)C=COP(=O)(O)O,[CH2-]S(=O)(=O)C=COP(=O)(O)O,286.9
CN(CS(C)(=O)=O)C(=O)C[S],CN(CS(C)(=O)=O)C(=O)C[S-],288.4
CC(=O)OOC(=O)[CH]C(F)(F)F,CC(=O)OOC(=O)[CH-]C(F)(F)F,301.2
Cc1ccc(C(=O)[CH]S(C)(=O)=O)cc1,Cc1ccc(C(=O)[CH-]S(C)(=O)=O)cc1,315.8
CS(=O)(=O)C=COP([O])(=O)O,CS(=O)(=O)C=COP(=O)([O-])O,491.5